Electron affinities of radicals (computed, isolated molecules, 298.15 K, from a machine-learned potential, ±2 kJ/mol)

radical: anion, electron affinity (kJ/mol)
- N#C[CH]C=N: N#C[CH-]C=N, 230
- O=C(CCCl)N=C[S]: O=C(CCCl)N=C[S-], 307
- COC(=O)[CH]CC(CC=O)C(=O)O: COC(=O)[CH-]CC(CC=O)C(=O)O, 242
- COC(=O)CC[C](CC=O)C(=O)O: COC(=O)CC[C-](CC=O)C(=O)O, 218
- COC(=O)CCC(CC=O)C([O])=O: COC(=O)CCC(CC=O)C(=O)[O-], 373